## Enthalpies of homolysis of CN(CB(O)O)[N+](=O)[O-] (computed, gas phase, 298.15 K, some bonds left out, ±0.5 kcal/mol)

| bond | radicals formed | enthalpy of homolysis (kcal/mol) |
| --- | --- | --- |
| O-H | CN(CB([O])O)[N+](=O)[O-] + [H] | 114.4 |
| C-B | [CH2]N(C)[N+](=O)[O-] + O[B]O | 95.7 |
| C-H | [CH2]N(CB(O)O)[N+](=O)[O-] + [H] | 92.6 |
| C-H | CN([CH]B(O)O)[N+](=O)[O-] + [H] | 90.4 |
| C-N | [CH3] + O=[N+]([O-])[N]CB(O)O | 85.0 |
| C-N | C[N][N+](=O)[O-] + [CH2]B(O)O | 80.3 |
| N-N | C[N]CB(O)O + O=[N+][O-] | 45.1 |